## Isomers of C10H8N2O2, computed (isolated molecules, 298.15 K, ±1 kJ/mol)

isomer: enthalpy above the lowest of these (kJ/mol)
N#C[C@@H]1C(=O)OC[C@@H]1c1ccncc1: 3.3
N#C[C@@H]1C(=O)OC[C@H]1c1ccncc1: 0.0